Enthalpies of homolysis (computed, gas phase, 298.15 K, some bonds left out, ±0.5 kcal/mol):

C#Cc1ncc(-c2ccccc2)cn1:

bond: radicals formed | enthalpy of homolysis (kcal/mol)
C-H: [C]#Cc1ncc(-c2ccccc2)cn1 + hydrogen atom, [H] | 133.8
C-C: [C]#C + [c]1ncc(-c2ccccc2)cn1 | 133.5
C-C: C#Cc1nc[c]cn1 + phenyl radical, [c]1ccccc1 | 120.2
C-H: C#Cc1ncc(-c2cc[c]cc2)cn1 + hydrogen atom, [H] | 113.2
C-H: C#Cc1ncc(-c2c[c]ccc2)cn1 + hydrogen atom, [H] | 113.0
C-H: C#Cc1ncc(-c2[c]cccc2)cn1 + hydrogen atom, [H] | 112.8
C-H: C#Cc1n[c]c(-c2ccccc2)cn1 + hydrogen atom, [H] | 106.2

BrC1CCCCN1:

C-H: BrC1CC[CH]CN1 + hydrogen atom, [H] | 100.2
N-H: BrC1CCCC[N]1 + hydrogen atom, [H] | 100.1
C-H: BrC1C[CH]CCN1 + hydrogen atom, [H] | 99.9
C-H: Br[C]1CCCCN1 + hydrogen atom, [H] | 96.6
C-H: BrC1CCC[CH]N1 + hydrogen atom, [H] | 93.6
C-Br: bromine atom, [Br] + [CH]1CCCCN1 | 70.5

O=C(O)C1CCN([N+](=O)[O-])C1:

O-H: [O]C(=O)C1CCN([N+](=O)[O-])C1 + hydrogen atom, [H] | 110.3
C-O: O=[C]C1CCN([N+](=O)[O-])C1 + hydroxyl radical, [OH] | 109.8
C-H: O=C(O)C1[CH]CN([N+](=O)[O-])C1 + hydrogen atom, [H] | 99.1
C-H: O=C(O)C1C[CH]N([N+](=O)[O-])C1 + hydrogen atom, [H] | 92.4
C-H: O=C(O)C1[CH]N([N+](=O)[O-])CC1 + hydrogen atom, [H] | 91.7
C-H: O=C(O)[C]1CCN([N+](=O)[O-])C1 + hydrogen atom, [H] | 90.6
C-C: O=[C]O + O=[N+]([O-])N1C[CH]CC1 | 89.4
N-N: O=C(O)C1CC[N]C1 + O=[N+][O-] | 45.5

CC(=O)NCOC(=O)OCC=O:

N-H: CC(=O)[N]COC(=O)OCC=O + hydrogen atom, [H] | 111.8
C-O: CC(=O)NC[O] + O=[C]OCC=O | 104.6
C-O: CC(=O)NCO[C]=O + [O]CC=O | 102.4
C-H: CC(=O)N[CH]OC(=O)OCC=O + hydrogen atom, [H] | 100.0
C-N: CC([NH])=O + [CH2]OC(=O)OCC=O | 99.7
C-H: [CH2]C(=O)NCOC(=O)OCC=O + hydrogen atom, [H] | 98.5
C-N: acetyl radical, C[C]=O + [NH]COC(=O)OCC=O | 98.0
C-H: CC(=O)NCOC(=O)O[CH]C=O + hydrogen atom, [H] | 92.4
C-H: CC(=O)NCOC(=O)OC[C]=O + hydrogen atom, [H] | 89.6
C-C: methyl radical, [CH3] + O=[C]NCOC(=O)OCC=O | 89.3
C-O: [CH2]NC(C)=O + [O]C(=O)OCC=O | 88.2
C-C: [CH2]OC(=O)OCNC(C)=O + formyl radical, [CH]=O | 81.0
C-O: CC(=O)NCOC([O])=O + [CH2]C=O | 81.0

C=CC1CCCC(CN)N1:

C-H: [CH]=CC1CCCC(CN)N1 + hydrogen atom, [H] | 111.3
C-H: C=[C]C1CCCC(CN)N1 + hydrogen atom, [H] | 108.8
C-H: C=CC1[CH]CCC(CN)N1 + hydrogen atom, [H] | 101.0
N-H: C=CC1CCCC(C[NH])N1 + hydrogen atom, [H] | 100.5
C-H: C=CC1CC[CH]C(CN)N1 + hydrogen atom, [H] | 100.5
C-H: C=CC1C[CH]CC(CN)N1 + hydrogen atom, [H] | 99.0
N-H: C=CC1CCCC(CN)[N]1 + hydrogen atom, [H] | 96.0
C-C: vinyl radical, [CH]=C + NCC1CCC[CH]N1 | 93.4
C-H: C=CC1CCCC([CH]N)N1 + hydrogen atom, [H] | 92.5
C-H: C=CC1CCC[C](CN)N1 + hydrogen atom, [H] | 90.1
C-N: [CH2]C1CCCC(C=C)N1 + amino radical, [NH2] | 87.0
C-C: C=CC1CCC[CH]N1 + [CH2]N | 77.1
C-H: C=C[C]1CCCC(CN)N1 + hydrogen atom, [H] | 77.1

N#CCC(=O)c1cccc(Br)c1:

C-H: N#CCC(=O)c1cc[c]c(Br)c1 + hydrogen atom, [H] | 114.4
C-H: N#CCC(=O)c1c[c]cc(Br)c1 + hydrogen atom, [H] | 113.3
C-H: N#CCC(=O)c1[c]c(Br)ccc1 + hydrogen atom, [H] | 113.2
C-H: N#CCC(=O)c1[c]ccc(Br)c1 + hydrogen atom, [H] | 112.7
C-C: [C]#N + [CH2]C(=O)c1cccc(Br)c1 | 111.7
C-C: N#CC[C]=O + Brc1c[c]ccc1 | 99.0
C-H: N#C[CH]C(=O)c1cccc(Br)c1 + hydrogen atom, [H] | 90.6
C-Br: N#CCC(=O)c1c[c]ccc1 + bromine atom, [Br] | 81.5
C-C: [CH2]C#N + O=[C]c1cccc(Br)c1 | 74.4